# Computed bond dissociation enthalpy by substituent (gas phase, 298.15 K, ±3 kJ/mol)

substituent,molecule,product,bond dissociation enthalpy (kJ/mol)
H,CC(=O)C(=O)C[N+](=O)[O-],CC(=O)C(=O)[CH][N+](=O)[O-] + [H],407
4-chlorophenyl,O=C(Cc1ccc(Cl)cc1)C(=O)C[N+](=O)[O-],O=C([CH][N+](=O)[O-])C(=O)Cc1ccc(Cl)cc1 + [H],407
trifluoromethoxy,O=C(COC(F)(F)F)C(=O)C[N+](=O)[O-],O=C([CH][N+](=O)[O-])C(=O)COC(F)(F)F + [H],407
acetyl,CC(=O)CC(=O)C(=O)C[N+](=O)[O-],CC(=O)CC(=O)C(=O)[CH][N+](=O)[O-] + [H],407
cyclobutyl,O=C(CC1CCC1)C(=O)C[N+](=O)[O-],O=C([CH][N+](=O)[O-])C(=O)CC1CCC1 + [H],407
dimethylphosphino,CP(C)CC(=O)C(=O)C[N+](=O)[O-],CP(C)CC(=O)C(=O)[CH][N+](=O)[O-] + [H],407